**Heats of reaction (calculated, gas phase, 298.15 K, machine-learned potential, ±4 kJ/mol)**

reaction: type; heat of reaction (kJ/mol); Gibbs energy of reaction (kJ/mol)
N#Cc1cc(SC2CNC2NS(=O)(=O)C2CCOCC2)no1 + OO (hydrogen peroxide) ⇌ N#Cc1cc(S(=O)C2CNC2NS(=O)(=O)C2CCOCC2)no1 + O (water): oxidation of the sulfur atom with hydrogen peroxide; -195.6; -187.6
N#Cc1cc(SC2CNC2NS(=O)(=O)C2CCOCC2)no1 + ClCl (chlorine) ⇌ N#Cc1cc(SC2CNC2(Cl)NS(=O)(=O)C2CCOCC2)no1 + Cl (hydrogen chloride): chlorination of a saturated carbon; -127.0; -121.0
N#Cc1cc(SC2CNC2NS(=O)(=O)C2CCOCC2)no1 + ClCl (chlorine) ⇌ N#Cc1cc(SC2CNC2NS(=O)(=O)C2CCOC(Cl)C2)no1 + Cl (hydrogen chloride): chlorination of a saturated carbon; -112.7; -110.0
N#Cc1cc(SC2CNC2NS(=O)(=O)C2CCOCC2)no1 + O[N+](=O)[O-] (nitric acid) ⇌ N#Cc1onc(SC2CNC2NS(=O)(=O)C2CCOCC2)c1[N+](=O)[O-] + O (water): nitration of the aromatic ring with nitric acid; -77.4; -69.4
N#Cc1cc2c(COc3ccc[nH]3)cc3cnccc3c2nn1 + C (methane) ⇌ C#N (hydrogen cyanide) + Cc1cc2c(COc3ccc[nH]3)cc3cnccc3c2nn1: exchange of groups with methane; 10.7; 6.1
N#Cc1cc2c(COc3ccc[nH]3)cc3cnccc3c2nn1 + C (methane) ⇌ COc1ccc[nH]1 + Cc1cc2cnccc2c2nnc(C#N)cc12: exchange of groups with methane; 14.3; 1.8
N#Cc1cc2c(COc3ccc[nH]3)cc3cnccc3c2nn1 + ClCl (chlorine) ⇌ N#Cc1cc2c(COc3ccc[nH]3)cc3c(Cl)nccc3c2nn1 + Cl (hydrogen chloride): chlorination of the aromatic ring; -126.7; -122.1
N#Cc1cc2c(COc3ccc[nH]3)cc3cnccc3c2nn1 + ClCl (chlorine) ⇌ N#Cc1cc2c(COc3ccc(Cl)[nH]3)cc3cnccc3c2nn1 + Cl (hydrogen chloride): chlorination of the aromatic ring; -110.3; -107.3
N#Cc1cc2nnoc2c(OC(N)=O)n1 + O (water) ⇌ N#Cc1cc2nnoc2c(O)n1 + NC(=O)O: hydrolysis of the C(=O)-O bond; -31.4; -35.8
N#Cc1cc2nnoc2c(OC(N)=O)n1 + ClCl (chlorine) ⇌ N#Cc1nc(OC(N)=O)c2onnc2c1Cl + Cl (hydrogen chloride): chlorination of the aromatic ring; -101.7; -99.8
N#Cc1cc2nnoc2c(OC(N)=O)n1 + O (water) ⇌ N (ammonia) + N#Cc1cc2nnoc2c(OC(=O)O)n1: hydrolysis of the C(=O)-N bond; 25.4; 27.0
N#Cc1ccc(CC(=O)c2nnsn2)cc1 + O[N+](=O)[O-] (nitric acid) ⇌ N#Cc1ccc(CC(=O)c2nnsn2)cc1[N+](=O)[O-] + O (water): nitration of the aromatic ring with nitric acid; -96.2; -88.5
N#Cc1ccc(CC(=O)c2nnsn2)cc1 + CN (methylamine) ⇌ CN=C(Cc1ccc(C#N)cc1)c1nnsn1 + O (water): imine formation with methylamine; -18.2; -11.7
N#Cc1ccc(CC(=O)c2nnsn2)cc1 + C (methane) ⇌ CC(=O)c1nnsn1 + Cc1ccc(C#N)cc1: exchange of groups with methane; 6.0; -9.7
N#Cc1ccc(CC(=O)c2nnsn2)cc1 + ClCl (chlorine) ⇌ N#Cc1ccc(CC(=O)c2nnsn2)cc1Cl + Cl (hydrogen chloride): chlorination of the aromatic ring; -113.5; -110.0
N#Cc1ccc(OCc2ncccn2)c(CO)n1 + O[N+](=O)[O-] (nitric acid) ⇌ N#Cc1cc([N+](=O)[O-])c(OCc2ncccn2)c(CO)n1 + O (water): nitration of the aromatic ring with nitric acid; -81.4; -73.5
N#Cc1ccc(OCc2ncccn2)c(CO)n1 + O (water) ⇌ NC(=O)c1ccc(OCc2ncccn2)c(CO)n1: addition of water to the C≡N bond; -100.8; -50.6
N#Cc1ccc(OCc2ncccn2)c(CO)n1 + C (methane) ⇌ COc1ccc(C#N)nc1CO + Cc1ncccn1: exchange of groups with methane; 12.4; -3.6
N#Cc1ccc(OCc2ncccn2)c(CO)n1 + ClCl (chlorine) ⇌ N#Cc1ccc(OCc2ncccn2)c(C(O)Cl)n1 + Cl (hydrogen chloride): chlorination of a saturated carbon; -135.0; -130.5
N#Cc1ccc([N+](=O)[O-])cc1C=NOC=O + O (water) ⇌ NC(=O)c1ccc([N+](=O)[O-])cc1C=NOC=O: addition of water to the C≡N bond; -76.0; -28.0
N#Cc1ccc([N+](=O)[O-])cc1C=NOC=O + C (methane) ⇌ C=NOC=O + Cc1cc([N+](=O)[O-])ccc1C#N: exchange of groups with methane; 17.7; 7.7
N#Cc1ccc([N+](=O)[O-])cc1C=NOC=O + ClCl (chlorine) ⇌ N#Cc1c(Cl)cc([N+](=O)[O-])cc1C=NOC=O + Cl (hydrogen chloride): chlorination of the aromatic ring; -107.3; -104.5
N#Cc1ccc([N+](=O)[O-])cc1C=NOC=O + O[N+](=O)[O-] (nitric acid) ⇌ N#Cc1ccc([N+](=O)[O-])c([N+](=O)[O-])c1C=NOC=O + O (water): nitration of the aromatic ring with nitric acid; -54.2; -46.0
N#Cc1ccc2cnnc(C(F)(F)F)c2c1 + O[N+](=O)[O-] (nitric acid) ⇌ N#Cc1ccc2c([N+](=O)[O-])nnc(C(F)(F)F)c2c1 + O (water): nitration of the aromatic ring with nitric acid; -89.5; -84.5
N#Cc1ccc2cnnc(C(F)(F)F)c2c1 + ClCl (chlorine) ⇌ N#Cc1cc(Cl)c2cnnc(C(F)(F)F)c2c1 + Cl (hydrogen chloride): chlorination of the aromatic ring; -111.5; -108.8
N#Cc1ccc2cnnc(C(F)(F)F)c2c1 + ClCl (chlorine) ⇌ N#Cc1ccc2cnnc(C(F)(F)F)c2c1Cl + Cl (hydrogen chloride): chlorination of the aromatic ring; -75.8; -71.0
N#Cc1ccc2cnnc(C(F)(F)F)c2c1 + C (methane) ⇌ Cc1nncc2ccc(C#N)cc12 + FC(F)F (fluoroform): exchange of groups with methane; -9.7; -17.7